Calculated positions (Å), displacements from the relaxed shape (Å), forces (eV/Å, ±0.009) and work on the way back, half of force times distance (eV), distorted molecules. Atoms in the order of the SMILES, hydrogens last

C#C[C@@H]1COC(=O)[C@H]1[S@](C)=O:

Positions:
C1 -0.174 1.528 -3.129
C2 0.241 0.842 -2.183
C3 0.695 0.030 -1.107
C4 0.490 -1.529 -1.337
O5 -0.878 -1.742 -0.864
C6 -1.246 -0.911 0.081
O7 -2.356 -0.847 0.784
C8 -0.120 0.150 0.258
S9 0.836 -0.226 1.651
C10 -0.366 0.506 2.822
O11 1.995 0.614 1.542
H12 -0.549 2.147 -3.911
H13 1.748 0.198 -0.857
H14 1.220 -2.081 -0.840
H15 0.513 -1.702 -2.372
H16 -0.569 1.159 0.320
H17 0.082 0.319 3.784
H18 -1.259 -0.009 2.732
H19 -0.279 1.582 2.675

Displacements:
C1 0.030 0.015 -0.067
C2 0.022 0.014 -0.016
C3 -0.001 0.046 -0.032
C4 0.036 -0.022 0.016
O5 -0.019 0.051 -0.020
C6 -0.008 -0.048 0.025
O7 -0.091 0.075 0.117
C8 0.033 -0.040 0.079
S9 -0.030 -0.035 -0.011
C10 -0.073 0.000 -0.014
O11 -0.040 -0.098 -0.047
H12 0.019 0.025 -0.057
H13 0.000 0.006 0.018
H14 0.048 0.048 -0.019
H15 0.055 0.046 0.038
H16 -0.012 -0.034 0.030
H17 -0.027 0.000 -0.044
H18 0.000 -0.028 0.023
H19 0.080 0.006 0.027

Forces:
C1 0.962 -1.654 2.393
C2 -1.514 2.238 -2.876
C3 0.563 -2.245 2.544
C4 -1.687 3.374 -0.172
O5 -0.176 -1.535 -0.186
C6 -3.513 2.447 3.572
O7 5.255 -1.165 -3.873
C8 -1.926 0.850 -2.995
S9 -1.415 -1.640 1.433
C10 3.154 0.616 0.143
O11 2.186 1.591 0.168
H12 0.078 -0.090 0.045
H13 -0.084 0.223 -0.256
H14 0.751 -1.132 1.214
H15 -0.244 -0.641 -1.183
H16 0.223 -0.500 0.231
H17 0.068 -0.231 0.467
H18 -1.981 -0.441 -0.368
H19 -0.699 -0.063 -0.304

Work:
C1 0.078
C2 -0.022
C3 0.093
C4 0.069
O5 0.036
C6 0.000
O7 0.509
C8 0.167
S9 -0.042
C10 0.116
O11 0.126
H12 0.002
H13 0.002
H14 0.021
H15 0.044
H16 -0.011
H17 0.011
H18 -0.002
H19 0.032

Sum of the work: 1.228 eV. Energy above the relaxed shape: 1.270 eV

C=C[C@@H]1C[C@H]1C:

Positions:
C1 -0.187 0.682 2.421
C2 -0.832 0.140 1.464
C3 -0.324 -0.463 0.213
C4 1.125 -0.375 -0.152
C5 0.174 0.199 -0.813
C6 -0.327 -0.195 -2.221
H7 -0.706 1.242 3.289
H8 0.968 0.695 2.490
H9 -2.021 0.150 1.524
H10 -0.702 -1.554 0.071
H11 1.567 -1.083 -0.589
H12 1.727 0.178 0.622
H13 -0.028 1.280 -0.817
H14 -1.111 0.095 -2.486
H15 0.056 -1.392 -2.356
H16 0.453 0.338 -3.128

Displacements:
C1 -0.011 -0.014 -0.084
C2 0.021 0.016 -0.046
C3 -0.062 0.061 -0.105
C4 -0.050 -0.060 -0.087
C5 0.086 -0.104 0.083
C6 -0.127 0.032 0.051
H7 -0.014 0.070 -0.037
H8 0.063 -0.004 -0.040
H9 -0.083 0.014 -0.020
H10 -0.027 -0.056 -0.012
H11 -0.137 0.076 -0.103
H12 -0.051 -0.156 0.072
H13 0.012 -0.090 -0.054
H14 0.117 0.118 0.084
H15 0.106 -0.085 -0.054
H16 -0.010 0.119 -0.114

Forces:
C1 3.042 2.666 4.416
C2 -4.565 -1.194 -2.548
C3 -2.789 -7.184 6.253
C4 4.295 2.453 8.473
C5 -6.442 9.505 -11.606
C6 17.643 -5.949 1.239
H7 0.859 -1.193 -1.545
H8 -2.030 -0.022 -0.249
H9 2.536 0.044 -0.157
H10 0.253 2.110 -0.062
H11 3.428 -5.898 -2.762
H12 -0.471 -0.502 -1.302
H13 0.612 -0.084 0.571
H14 -12.470 3.562 -3.447
H15 -1.962 3.029 0.084
H16 -1.938 -1.342 2.639

Work:
C1 0.221
C2 -0.001
C3 0.461
C4 0.550
C5 1.253
C6 1.184
H7 0.019
H8 0.059
H9 0.103
H10 0.062
H11 0.317
H12 -0.004
H13 0.008
H14 0.664
H15 0.235
H16 0.221

Sum of the work: 5.351 eV. Energy above the relaxed shape: 4.985 eV